Bond dissociation enthalpy by substituent, computed (gas phase, 298.15 K, from a machine-learned potential, ±0.02 eV)

| substituent | molecule | product | bond dissociation enthalpy (eV) |
| --- | --- | --- | --- |
| fluoro | CCc1cocc1F | CCc1[c]occ1F + [H] | 5.192 |
| cyclopropyl | CCc1cocc1C1CC1 | CCc1[c]occ1C1CC1 + [H] | 5.176 |
| tert-butyl | CCc1cocc1C(C)(C)C | CCc1[c]occ1C(C)(C)C + [H] | 5.156 |
| carboxy | CCc1cocc1C(=O)O | CCc1[c]occ1C(=O)O + [H] | 5.231 |
| bromo | CCc1cocc1Br | CCc1[c]occ1Br + [H] | 5.192 |
| methyl | CCc1cocc1C | CCc1[c]occ1C + [H] | 5.177 |
| methoxy | CCc1cocc1OC | CCc1[c]occ1OC + [H] | 5.177 |
| vinyl | C=Cc1cocc1CC | C=Cc1co[c]c1CC + [H] | 5.181 |
| H | CCc1ccoc1 | CCc1[c]occ1 + [H] | 5.198 |
| dimethylamino | CCc1cocc1N(C)C | CCc1[c]occ1N(C)C + [H] | 5.153 |
| carbamoyl | CCc1cocc1C(N)=O | CCc1[c]occ1C(N)=O + [H] | 5.219 |
| mercapto | CCc1cocc1S | CCc1[c]occ1S + [H] | 5.120 |